## Bond dissociation enthalpy by substituent (calculated, gas phase, 298.15 K, ±2 kJ/mol)

substituent: molecule; product; bond dissociation enthalpy (kJ/mol)
chloro: O=Cc1cccc(Cl)n1; O=Cc1[c]ccc(Cl)n1 + [H]; 486
ethyl: CCc1cccc(C=O)n1; CCc1cc[c]c(C=O)n1 + [H]; 483
tert-butyl: CC(C)(C)c1cccc(C=O)n1; CC(C)(C)c1cc[c]c(C=O)n1 + [H]; 483
carboxy: O=Cc1cccc(C(=O)O)n1; O=Cc1[c]ccc(C(=O)O)n1 + [H]; 486
isopropyl: CC(C)c1cccc(C=O)n1; CC(C)c1cc[c]c(C=O)n1 + [H]; 483
vinyl: C=Cc1cccc(C=O)n1; C=Cc1cc[c]c(C=O)n1 + [H]; 484
acetamido: CC(=O)Nc1cccc(C=O)n1; CC(=O)Nc1cc[c]c(C=O)n1 + [H]; 486
methylsulfonyl: CS(=O)(=O)c1cccc(C=O)n1; CS(=O)(=O)c1cc[c]c(C=O)n1 + [H]; 485

4-pyridyl: O=P(O)(O)OC(CO)c1ccncc1; O=[P](O)OC(CO)c1ccncc1 + [OH]; 521
4-fluorophenyl: O=P(O)(O)OC(CO)c1ccc(F)cc1; O=[P](O)OC(CO)c1ccc(F)cc1 + [OH]; 528
mercapto: O=P(O)(O)OC(S)CO; O=[P](O)OC(S)CO + [OH]; 527
hydroxymethyl: O=P(O)(O)OC(CO)CO; O=[P](O)OC(CO)CO + [OH]; 531
ethyl: CCC(CO)OP(=O)(O)O; CCC(CO)O[P](=O)O + [OH]; 529
benzyl: O=P(O)(O)OC(CO)Cc1ccccc1; O=[P](O)OC(CO)Cc1ccccc1 + [OH]; 524
hydroxy: O=P(O)(O)OC(O)CO; O=[P](O)OC(O)CO + [OH]; 524
carboxymethyl: O=C(O)CC(CO)OP(=O)(O)O; O=C(O)CC(CO)O[P](=O)O + [OH]; 523